Enthalpies of homolysis of C=CC(N)C(=O)NCC(C)=O (computed, gas phase, 298.15 K, machine-learned potential, ±0.5 kcal/mol)

| bond | radicals formed | enthalpy of homolysis (kcal/mol) |
| --- | --- | --- |
| C-C | vinyl radical ([CH]=C) + CC(=O)CNC(=O)[CH]N | 83.2 |
| C-N | C=C[CH]C(=O)NCC(C)=O + amino radical ([NH2]) | 69.2 |
| C-C | C=C[CH]N + CC(=O)CN[C]=O | 67.5 |
| C-N | C=CC(N)[C]=O + CC(=O)C[NH] | 98.8 |
| C-N | C=CC(N)C([NH])=O + [CH2]C(C)=O | 93.9 |
| C-C | [CH2]NC(=O)C(N)C=C + acetyl radical (C[C]=O) | 77.4 |
| C-C | C=CC(N)C(=O)NC[C]=O + methyl radical ([CH3]) | 86.4 |
| C-H | [CH]=CC(N)C(=O)NCC(C)=O + hydrogen atom ([H]) | 112.5 |
| C-H | C=[C]C(N)C(=O)NCC(C)=O + hydrogen atom ([H]) | 109.5 |
| C-H | C=C[C](N)C(=O)NCC(C)=O + hydrogen atom ([H]) | 75.7 |
| N-H | C=CC([NH])C(=O)NCC(C)=O + hydrogen atom ([H]) | 101.3 |
| N-H | C=CC(N)C(=O)[N]CC(C)=O + hydrogen atom ([H]) | 111.1 |
| C-H | C=CC(N)C(=O)N[CH]C(C)=O + hydrogen atom ([H]) | 81.3 |
| C-H | [CH2]C(=O)CNC(=O)C(N)C=C + hydrogen atom ([H]) | 97.3 |